# Deprotonation enthalpy by substituent (computed, gas phase, 298.15 K, machine-learned potential, ±0.02 eV)

| substituent | molecule | product | deprotonation enthalpy (eV) |
| --- | --- | --- | --- |
| cyano | C=CCC(=O)c1cccc(C#N)c1 | C=C[CH-]C(=O)c1cccc(C#N)c1 | 14.662 |
| methylsulfonyl | C=CCC(=O)c1cccc(S(C)(=O)=O)c1 | C=C[CH-]C(=O)c1cccc(S(C)(=O)=O)c1 | 14.704 |
| trifluoromethyl | C=CCC(=O)c1cccc(C(F)(F)F)c1 | C=C[CH-]C(=O)c1cccc(C(F)(F)F)c1 | 14.776 |
| acetyl | C=CCC(=O)c1cccc(C(C)=O)c1 | C=C[CH-]C(=O)c1cccc(C(C)=O)c1 | 14.824 |
| bromo | C=CCC(=O)c1cccc(Br)c1 | C=C[CH-]C(=O)c1cccc(Br)c1 | 14.851 |
| chloro | C=CCC(=O)c1cccc(Cl)c1 | C=C[CH-]C(=O)c1cccc(Cl)c1 | 14.868 |
| carboxy | C=CCC(=O)c1cccc(C(=O)O)c1 | C=C[CH-]C(=O)c1cccc(C(=O)O)c1 | 14.883 |
| acetamido | C=CCC(=O)c1cccc(NC(C)=O)c1 | C=C[CH-]C(=O)c1cccc(NC(C)=O)c1 | 14.921 |
| mercapto | C=CCC(=O)c1cccc(S)c1 | C=C[CH-]C(=O)c1cccc(S)c1 | 14.921 |
| ethynyl | C#Cc1cccc(C(=O)CC=C)c1 | C#Cc1cccc(C(=O)[CH-]C=C)c1 | 14.932 |
| methoxycarbonyl | C=CCC(=O)c1cccc(C(=O)OC)c1 | C=C[CH-]C(=O)c1cccc(C(=O)OC)c1 | 14.934 |
| acetoxy | C=CCC(=O)c1cccc(OC(C)=O)c1 | C=C[CH-]C(=O)c1cccc(OC(C)=O)c1 | 14.949 |
| phenyl | C=CCC(=O)c1cccc(-c2ccccc2)c1 | C=C[CH-]C(=O)c1cccc(-c2ccccc2)c1 | 14.982 |
| aminomethyl | C=CCC(=O)c1cccc(CN)c1 | C=C[CH-]C(=O)c1cccc(CN)c1 | 14.998 |
| tert-butyl | C=CCC(=O)c1cccc(C(C)(C)C)c1 | C=C[CH-]C(=O)c1cccc(C(C)(C)C)c1 | 15.055 |
| H | C=CCC(=O)c1ccccc1 | C=C[CH-]C(=O)c1ccccc1 | 15.060 |
| cyclopropyl | C=CCC(=O)c1cccc(C2CC2)c1 | C=C[CH-]C(=O)c1cccc(C2CC2)c1 | 15.062 |
| ethyl | C=CCC(=O)c1cccc(CC)c1 | C=C[CH-]C(=O)c1cccc(CC)c1 | 15.076 |
| methoxy | C=CCC(=O)c1cccc(OC)c1 | C=C[CH-]C(=O)c1cccc(OC)c1 | 15.076 |
| amino | C=CCC(=O)c1cccc(N)c1 | C=C[CH-]C(=O)c1cccc(N)c1 | 15.113 |